Enthalpies of homolysis, calculated (isolated molecules, 298.15 K, machine-learned potential, ±2 kJ/mol)

CSc1cccc(NC[N+](=O)[O-])c1:

bond: radicals formed; enthalpy of homolysis (kJ/mol)
- C-H: CSc1[c]ccc(NC[N+](=O)[O-])c1 + [H] (hydrogen atom); 475
- C-H: CSc1cc[c]c(NC[N+](=O)[O-])c1 + [H] (hydrogen atom); 475
- C-H: CSc1c[c]cc(NC[N+](=O)[O-])c1 + [H] (hydrogen atom); 472
- C-H: CSc1[c]c(NC[N+](=O)[O-])ccc1 + [H] (hydrogen atom); 468
- C-N: CSc1c[c]ccc1 + [NH]C[N+](=O)[O-]; 427
- C-H: [CH2]Sc1cccc(NC[N+](=O)[O-])c1 + [H] (hydrogen atom); 393
- N-H: CSc1cccc([N]C[N+](=O)[O-])c1 + [H] (hydrogen atom); 389
- C-S: C[S] + O=[N+]([O-])CNc1c[c]ccc1; 364
- C-H: CSc1cccc(N[CH][N+](=O)[O-])c1 + [H] (hydrogen atom); 348
- C-N: CSc1cccc([NH])c1 + [CH2][N+](=O)[O-]; 318
- C-S: [CH3] (methyl radical) + O=[N+]([O-])CNc1cccc([S])c1; 285
- C-N: [CH2]Nc1cccc(SC)c1 + O=[N+][O-]; 230

CC1CCC(F)C1:

- C-F: CC1C[CH]CC1 + [F] (fluorine atom); 472
- C-H: [CH2]C1CCC(F)C1 + [H] (hydrogen atom); 424
- C-H: CC1CC[C](F)C1 + [H] (hydrogen atom); 412
- C-H: CC1[CH]C(F)CC1 + [H] (hydrogen atom); 410
- C-H: CC1[CH]CC(F)C1 + [H] (hydrogen atom); 409
- C-H: CC1C[CH]C(F)C1 + [H] (hydrogen atom); 408
- C-H: C[C]1CCC(F)C1 + [H] (hydrogen atom); 398
- C-C: [CH3] (methyl radical) + FC1C[CH]CC1; 363